## Calculated acidities (gas phase, 298.15 K, machine-learned potential, ±2 kJ/mol)

### COC(=O)C(N)C(=O)OCBr

ion formed	atom	deprotonation enthalpy (kJ/mol)
COC(=O)[C-](N)C(=O)OCBr	C	1419.5
COC(=O)C([NH-])C(=O)OCBr	N	1566.3

### NC(=O)C(OC(F)(F)F)C(=O)c1cccnn1

ion formed	atom	deprotonation enthalpy (kJ/mol)
NC(=O)[C-](OC(F)(F)F)C(=O)c1cccnn1	C	1374.4
[NH-]C(=O)C(OC(F)(F)F)C(=O)c1cccnn1	N	1439.7

### CSCOP(=O)(O)O

ion formed	atom	deprotonation enthalpy (kJ/mol)
CSCOP(=O)([O-])O	O	1356.9

### CS(=O)(=O)CC(CO)c1ccncc1

ion formed	atom	deprotonation enthalpy (kJ/mol)
CS(=O)(=O)CC(C[O-])c1ccncc1	O	1465.4
[CH2-]S(=O)(=O)CC(CO)c1ccncc1	C	1480.9
CS(=O)(=O)[CH-]C(CO)c1ccncc1	C	1485.2

### O=C(NC1CS1)c1ccccc1

ion formed	atom	deprotonation enthalpy (kJ/mol)
O=C([N-]C1CS1)c1ccccc1	N	1422.2

### CC(C)(C)c1csc(C(N)=O)n1

ion formed	atom	deprotonation enthalpy (kJ/mol)
CC(C)(C)c1csc(C([NH-])=O)n1	N	1482.8

### NCc1c[nH]c(Cc2ccccc2)n1

ion formed	atom	deprotonation enthalpy (kJ/mol)
NCc1c[n-]c(Cc2ccccc2)n1	N	1440.0
[NH-]Cc1c[nH]c(Cc2ccccc2)n1	N	1658.7

### NC(=O)Cc1ccc([N+](=O)[O-])cc1

ion formed	atom	deprotonation enthalpy (kJ/mol)
NC(=O)[CH-]c1ccc([N+](=O)[O-])cc1	C	1411.2
[NH-]C(=O)Cc1ccc([N+](=O)[O-])cc1	N	1453.8

### C[Si](C)(C)C(O)C(O)CO

ion formed	atom	deprotonation enthalpy (kJ/mol)
C[Si](C)(C)C([O-])C(O)CO	O	1463.5
C[Si](C)(C)C(O)C(O)C[O-]	O	1466.5
C[Si](C)(C)C(O)C([O-])CO	O	1468.7